Computed bonds broken and formed (isolated molecules, 298.15 K, bond dissociation enthalpies in kJ/mol, ±2 kJ/mol):

C=CC(O)OC(=O)Cc1ccc([N+](=O)[O-])cc1 + methane (C) → COC(=O)Cc1ccc([N+](=O)[O-])cc1 + allyl alcohol (C=CCO); broken O-C in C=CC(O)OC(=O)Cc1ccc([N+](=O)[O-])cc1 327.4, C-H in methane (C) 438.0; formed O-C in COC(=O)Cc1ccc([N+](=O)[O-])cc1 369.7, C-H in allyl alcohol (C=CCO) 332.8; ΔH 765.4 - 702.5 = 62.9 kJ/mol

C=CC(OC(=O)CC#N)C1CC1 + hydrogen bromide (Br) → N#CCC(=O)Br + C=CC(O)C1CC1; broken C-O in C=CC(OC(=O)CC#N)C1CC1 429.0, Br-H in hydrogen bromide (Br) 364.7; formed C-Br in N#CCC(=O)Br 284.9, O-H in C=CC(O)C1CC1 445.8; ΔH 793.7 - 730.7 = 63.0 kJ/mol

C=CC(OC(=O)CC#N)SC + chlorine (ClCl) → hydrogen chloride (Cl) + C=CC(Cl)(OC(=O)CC#N)SC; broken H-C in C=CC(OC(=O)CC#N)SC 359.0, Cl-Cl in chlorine (ClCl) 242.0; formed H-Cl in hydrogen chloride (Cl) 431.1, C-Cl in C=CC(Cl)(OC(=O)CC#N)SC 265.3; ΔH 601.0 - 696.4 = -95.4 kJ/mol

C=CC(OC(=O)CC(C)=O)P(C)C + hydrogen sulfide (S) → methanethiol (CS) + C=CC(OC(=O)CC=O)P(C)C; broken C-C in C=CC(OC(=O)CC(C)=O)P(C)C 356.9, S-H in hydrogen sulfide (S) 380.5; formed C-S in methanethiol (CS) 311.1, C-H in C=CC(OC(=O)CC=O)P(C)C 373.7; ΔH 737.4 - 684.8 = 52.6 kJ/mol

C=CC(OC(=O)CC(F)F)OC(F)(F)F + hydrogen fluoride (F) → C=CF + O=C(CC(F)F)OCOC(F)(F)F; broken C-C in C=CC(OC(=O)CC(F)F)OC(F)(F)F 433.6, F-H in hydrogen fluoride (F) 570.3; formed C-F in C=CF 519.4, C-H in O=C(CC(F)F)OCOC(F)(F)F 426.2; ΔH 1003.9 - 945.6 = 58.3 kJ/mol